# Geometry and vibrations (calculated, isolated molecules, Å, at the energy minimum)

## CC(C)(C)[C@@H]1CCO[C@@H]1CCC[C@@]12CCCNCC[C@H]1SCS2, C19H35NOS2

58
C19H35NOS2
C -0.6915 -3.8711 0.1588
C 0.8164 -4.0056 0.3821
C 1.5621 -3.7031 -0.9188
C 1.0980 -5.4630 0.7601
C 1.3699 -3.1125 1.5089
C 0.6219 -3.1164 2.8417
C 1.3293 -1.9945 3.5922
O 1.8778 -1.1178 2.6022
C 1.5684 -1.6027 1.2912
C 0.4014 -0.8095 0.7184
C 0.6993 0.6837 0.6634
C -0.5105 1.4610 0.1600
C -0.2732 2.9437 -0.1419
C 0.7796 3.1657 -1.2486
C 0.7506 2.2529 -2.4742
C -0.5495 2.2711 -3.2811
N -1.1549 3.5989 -3.3007
C -2.5139 3.6556 -2.7868
C -2.6299 3.1386 -1.3567
C -1.5967 3.7181 -0.3793
S -2.4686 3.8619 1.2238
C -1.0241 3.7678 2.3167
S 0.4565 3.8103 1.3005
H -0.9914 -2.8600 -0.1035
H -1.2504 -4.1720 1.0450
H -0.9935 -4.5297 -0.6572
H 2.6403 -3.7960 -0.7758
H 1.2644 -4.4072 -1.6972
H 1.3566 -2.6968 -1.2827
H 0.7360 -6.1334 -0.0207
H 2.1683 -5.6346 0.8842
H 0.5990 -5.7347 1.6906
H 2.3799 -3.4878 1.7144
H -0.4319 -2.8809 2.6946
H 0.6884 -4.0656 3.3696
H 0.6597 -1.4278 4.2397
H 2.1515 -2.3797 4.1982
H 2.4524 -1.4126 0.6774
H 0.1794 -1.1627 -0.2913
H -0.4950 -0.9821 1.3216
H 0.9897 1.0364 1.6513
H 1.5602 0.8511 0.0095
H -1.3235 1.3728 0.8865
H -0.8738 0.9832 -0.7549
H 0.7032 4.2013 -1.5771
H 1.7681 3.0507 -0.7969
H 1.5671 2.5863 -3.1189
H 0.9839 1.2220 -2.1956
H -1.2583 1.5566 -2.8589
H -0.3431 1.9208 -4.2950
H -1.1219 3.9982 -4.2258
H -3.2286 3.0898 -3.4027
H -2.8255 4.7014 -2.8080
H -3.6316 3.4067 -1.0142
H -2.5992 2.0503 -1.3221
H -1.3235 4.7235 -0.7008
H -1.0747 2.8522 2.9028
H -1.0008 4.6271 2.9820

Frequencies (harmonic, cm-1): 12, 20, 36, 41, 62, 85, 92, 108, 127, 134, 145, 160, 168, 175, 210, 218, 223, 250, 256, 262, 276, 299, 305, 319, 325, 347, 352, 360, 374, 385, 402, 417, 437, 452, 482, 502, 532, 546, 579, 624, 674, 689, 711, 720, 744, 762, 775, 789, 793, 816, 844, 859, 869, 876, 886, 905, 910, 924, 944, 951, 958, 961, 978, 1003, 1013, 1017, 1030, 1040, 1047, 1050, 1061, 1072, 1088, 1095, 1103, 1113, 1116, 1126, 1151, 1162, 1167, 1191, 1204, 1207, 1215, 1222, 1227, 1230, 1242, 1255, 1267, 1273, 1292, 1296, 1299, 1308, 1315, 1324, 1334, 1335, 1353, 1354, 1361, 1379, 1387, 1388, 1394, 1397, 1400, 1402, 1406, 1408, 1418, 1420, 1433, 1474, 1477, 1478, 1479, 1487, 1491, 1493, 1495, 1497, 1503, 1504, 1512, 1513, 1514, 1516, 1521, 1526, 1539, 2948, 2995, 3018, 3019, 3022, 3024, 3027, 3029, 3032, 3033, 3038, 3039, 3042, 3047, 3058, 3059, 3059, 3060, 3062, 3066, 3072, 3077, 3078, 3096, 3100, 3102, 3103, 3104, 3108, 3111, 3115, 3120, 3125, 3143, 3571
Zero-point energy: 1373.0 kJ/mol
Entropy at 298.15 K (vibrations below 60 cm^-1 counted as 60): 691.2 J/(mol K)
Rotational constants (GHz): 0.344, 0.113, 0.098

## CN[C@@](F)(c1cnon1)[C@H](F)NCN, C6H11F2N5O

25
C6H11F2N5O
C -2.5665 0.1310 1.7523
N -1.3887 0.6785 1.0791
C -0.2408 -0.1526 1.0969
F 0.1602 -0.4674 2.3948
C -0.5053 -1.4473 0.3835
C -1.1643 -1.6561 -0.8573
N -1.1704 -2.9275 -1.1238
O -0.5217 -3.5243 -0.0743
N -0.1183 -2.6001 0.8478
C 0.9335 0.5909 0.4578
F 1.1124 1.7643 1.2202
N 0.6797 0.8802 -0.8936
C 1.7973 1.4646 -1.6231
N 2.8300 0.4589 -1.7568
H -3.3516 0.8818 1.7325
H -2.9239 -0.7441 1.2134
H -2.3690 -0.1541 2.7864
H -1.1320 1.5715 1.4806
H -1.6089 -0.9397 -1.5227
H 1.8490 0.0141 0.5563
H -0.1716 1.4170 -0.9911
H 2.2312 2.3181 -1.0958
H 1.3895 1.8256 -2.5709
H 2.5535 -0.2524 -2.4192
H 3.6965 0.8691 -2.0727

Frequencies (harmonic, cm-1): 33, 49, 69, 103, 123, 144, 162, 178, 207, 226, 263, 271, 322, 350, 356, 398, 506, 543, 572, 625, 638, 718, 737, 796, 806, 841, 880, 886, 918, 943, 975, 994, 1018, 1025, 1051, 1079, 1118, 1146, 1166, 1182, 1222, 1246, 1255, 1296, 1327, 1364, 1392, 1426, 1449, 1465, 1471, 1503, 1515, 1522, 1540, 1540, 1614, 1654, 3012, 3040, 3052, 3114, 3143, 3143, 3290, 3523, 3540, 3552, 3619
Zero-point energy: 515.9 kJ/mol
Entropy at 298.15 K (vibrations below 60 cm^-1 counted as 60): 492.8 J/(mol K)
Rotational constants (GHz): 0.844, 0.582, 0.430

## COc1sncc1C(=O)[C@@H]1CCC[C@@H](S(=O)(=O)c2cccnn2)N1, C14H16N4O4S2

40
C14H16N4O4S2
C 2.2909 -1.2986 1.6521
O 1.0246 -1.5938 1.0684
C 0.9996 -2.5793 0.1780
S 2.3496 -3.5470 -0.2807
N 1.4925 -4.4923 -1.3370
C 0.2381 -4.1042 -1.3394
C -0.1210 -3.0098 -0.5074
C -1.5029 -2.4950 -0.4236
O -2.4285 -3.1774 -0.8147
C -1.7237 -1.0854 0.1214
C -3.2019 -0.7617 0.2106
C -3.4005 0.7003 0.5853
C -2.7342 1.5887 -0.4569
C -1.2647 1.2290 -0.6451
S -0.2950 1.9847 0.7247
O -0.7008 3.3540 0.8975
O -0.2281 1.1067 1.8593
C 1.3604 2.0825 0.0327
C 2.0940 3.2571 0.1854
C 3.3767 3.2312 -0.3137
C 3.8019 2.0522 -0.9271
N 3.0422 0.9681 -1.0616
N 1.8029 0.9878 -0.5695
N -1.0558 -0.1740 -0.8214
H 3.0152 -1.0548 0.8741
H 2.1226 -0.4404 2.2930
H 2.6373 -2.1497 2.2397
H -0.4701 -4.6171 -1.9742
H -1.2728 -1.0257 1.1184
H -3.6682 -0.9694 -0.7531
H -3.6648 -1.4233 0.9416
H -4.4625 0.9383 0.6384
H -2.9758 0.8971 1.5725
H -3.2117 1.4299 -1.4255
H -2.8204 2.6446 -0.2078
H -0.8600 1.7610 -1.5098
H 1.6507 4.1168 0.6651
H 4.0348 4.0846 -0.2454
H 4.7961 1.9602 -1.3407
H -0.0668 -0.3762 -0.9036

Frequencies (harmonic, cm-1): 21, 21, 32, 53, 80, 84, 102, 116, 132, 144, 148, 170, 203, 218, 224, 238, 244, 265, 282, 299, 304, 323, 364, 367, 396, 411, 458, 468, 506, 516, 533, 538, 560, 584, 620, 634, 662, 696, 706, 737, 758, 764, 777, 795, 809, 827, 840, 884, 911, 935, 946, 951, 978, 1021, 1024, 1033, 1059, 1064, 1070, 1080, 1090, 1101, 1120, 1149, 1173, 1179, 1182, 1183, 1212, 1222, 1226, 1232, 1249, 1294, 1309, 1310, 1328, 1338, 1358, 1366, 1381, 1394, 1394, 1413, 1434, 1446, 1454, 1481, 1492, 1502, 1506, 1507, 1516, 1529, 1583, 1596, 1608, 1732, 3017, 3030, 3040, 3046, 3056, 3059, 3094, 3108, 3111, 3118, 3173, 3198, 3212, 3213, 3224, 3526
Zero-point energy: 800.3 kJ/mol
Entropy at 298.15 K (vibrations below 60 cm^-1 counted as 60): 641.1 J/(mol K)
Rotational constants (GHz): 0.284, 0.203, 0.134

## C=C[C@@H]1O[C@@H]1S(C)(=O)=O, C5H8O3S

17
C5H8O3S
C -2.0112 -0.3280 -2.5269
C -0.9691 -0.2884 -1.6974
C -0.8248 0.8141 -0.7319
O 0.4935 1.3702 -0.5300
C -0.1340 0.7411 0.5649
S 0.6277 -0.7354 1.2036
C 2.0858 -0.0773 1.9458
O 1.0332 -1.5939 0.1335
O -0.2489 -1.2097 2.2322
H -2.1294 -1.1340 -3.2350
H -2.7742 0.4397 -2.5129
H -0.2044 -1.0497 -1.7027
H -1.5980 1.5736 -0.7867
H -0.4533 1.3867 1.3781
H 1.8091 0.6014 2.7474
H 2.6291 -0.9324 2.3412
H 2.6690 0.4222 1.1768

Frequencies (harmonic, cm-1): 38, 90, 152, 184, 210, 230, 300, 334, 340, 403, 460, 520, 566, 686, 730, 778, 837, 881, 953, 970, 978, 990, 1026, 1080, 1141, 1188, 1206, 1273, 1315, 1348, 1354, 1389, 1403, 1460, 1464, 1490, 1691, 3061, 3126, 3136, 3148, 3168, 3176, 3225, 3249
Zero-point energy: 339.4 kJ/mol
Entropy at 298.15 K (vibrations below 60 cm^-1 counted as 60): 401.3 J/(mol K)
Rotational constants (GHz): 2.744, 0.975, 0.879